Enthalpies of homolysis (calculated, gas phase, 298.15 K, machine-learned potential, ±0.5 kcal/mol)

**FC(F)C=CCCl**

bond: radicals formed | enthalpy of homolysis (kcal/mol)
C-F: [F] + F[CH]C=CCCl | 104.5
C-C: F[CH]F + [CH]=CCCl | 105.1
C-C: [CH]=CC(F)F + [CH2]Cl | 99.5
C-Cl: [CH2]C=CC(F)F + [Cl] | 69.0
C-H: F[C](F)C=CCCl + [H] | 89.9
C-H: FC(F)[C]=CCCl + [H] | 113.0
C-H: FC(F)C=[C]CCl + [H] | 108.8
C-H: FC(F)C=C[CH]Cl + [H] | 84.0

**CSc1cc(SC)on1**

C-S: [CH3] + CSc1cc([S])no1 | 72.5
C-S: C[S] + CSc1c[c]no1 | 91.4
C-S: CSc1c[c]on1 + C[S] | 92.2
C-S: CSc1cc([S])on1 + [CH3] | 66.2
C-H: [CH2]Sc1cc(SC)on1 + [H] | 95.8
C-H: CSc1[c]c(SC)on1 + [H] | 121.8
C-H: [CH2]Sc1cc(SC)no1 + [H] | 95.5

**C#CC=CCC1CO1**

C-C: [C]#C + [CH]=CCC1CO1 | 139.0
C-C: [CH]=CC#C + [CH2]C1CO1 | 101.6
C-C: C#CC=C[CH2] + [CH]1CO1 | 77.9
C-H: [C]#CC=CCC1CO1 + [H] | 130.1
C-H: C#C[C]=CCC1CO1 + [H] | 102.4
C-H: C#CC=[C]CC1CO1 + [H] | 110.5
C-H: C#CC=C[CH]C1CO1 + [H] | 81.8
C-H: C#CC=CC[C]1CO1 + [H] | 102.6
C-H: C#CC=CCC1[CH]O1 + [H] | 104.0

**OCc1ccc(Cl)s1**

C-O: [OH] + [CH2]c1ccc(Cl)s1 | 78.2
C-C: [CH2]O + Clc1cc[c]s1 | 104.3
C-Cl: OCc1cc[c]s1 + [Cl] | 97.7
O-H: [O]Cc1ccc(Cl)s1 + [H] | 106.4
C-H: O[CH]c1ccc(Cl)s1 + [H] | 82.4
C-H: OCc1[c]cc(Cl)s1 + [H] | 115.4
C-H: OCc1c[c]c(Cl)s1 + [H] | 117.1

**COc1coc(CO)n1**

C-O: [CH3] + [O]c1coc(CO)n1 | 58.8
C-O: C[O] + OCc1n[c]co1 | 107.5
C-C: COc1co[c]n1 + [CH2]O | 108.3
C-O: [CH2]c1nc(OC)co1 + [OH] | 78.2
C-H: [CH2]Oc1coc(CO)n1 + [H] | 98.5
C-H: COc1[c]oc(CO)n1 + [H] | 122.6
C-H: COc1coc([CH]O)n1 + [H] | 80.3
O-H: COc1coc(C[O])n1 + [H] | 107.7

**CP(C)C(O)C(O)CO**

C-P: [CH3] + C[P]C(O)C(O)CO | 74.9
C-P: C[P]C + O[CH]C(O)CO | 65.7
C-O: CP(C)[CH]C(O)CO + [OH] | 90.4
C-C: CP(C)[CH]O + O[CH]CO | 80.4
C-O: CP(C)C(O)[CH]CO + [OH] | 98.1
C-C: CP(C)C(O)[CH]O + [CH2]O | 84.2
C-O: [CH2]C(O)C(O)P(C)C + [OH] | 96.2
C-H: [CH2]P(C)C(O)C(O)CO + [H] | 99.3
C-H: CP(C)[C](O)C(O)CO + [H] | 89.7
O-H: CP(C)C([O])C(O)CO + [H] | 95.6
C-H: CP(C)C(O)[C](O)CO + [H] | 93.6
O-H: CP(C)C(O)C([O])CO + [H] | 108.5
C-H: CP(C)C(O)C(O)[CH]O + [H] | 94.5
O-H: CP(C)C(O)C(O)C[O] + [H] | 105.9

**C=CC(P(C)C)S(C)=O**

C-C: [CH]=C + CP(C)[CH]S(C)=O | 94.2
C-P: C=C[CH]S(C)=O + C[P]C | 59.2
C-P: C=CC([P]C)S(C)=O + [CH3] | 74.5
C-S: C=C[CH]P(C)C + C[S]=O | 38.8
C-S: C=CC([S]=O)P(C)C + [CH3] | 54.9
C-H: [CH]=CC(P(C)C)S(C)=O + [H] | 111.0
C-H: C=[C]C(P(C)C)S(C)=O + [H] | 106.5
C-H: C=C[C](P(C)C)S(C)=O + [H] | 85.0
C-H: [CH2]P(C)C(C=C)S(C)=O + [H] | 98.6
C-H: [CH2]S(=O)C(C=C)P(C)C + [H] | 101.5

**[N-]=[N+]=NCC(F)F**

C-N: [N]=[N+]=[N-] + [CH2]C(F)F | 72.3
C-C: [CH2]N=[N+]=[N-] + F[CH]F | 85.4
C-F: [N-]=[N+]=NC[CH]F + [F] | 120.3
C-H: [N-]=[N+]=N[CH]C(F)F + [H] | 92.3
C-H: [N-]=[N+]=NC[C](F)F + [H] | 102.2